Relaxed molecules: computed positions (Å); atoms in the order of the SMILES, hydrogens last

C=CCC/C(=N/CCC#N)OC

{"atoms": ["C", "C", "C", "C", "C", "N", "C", "C", "C", "N", "O", "C", "H", "H", "H", "H", "H", "H", "H", "H", "H", "H", "H", "H", "H", "H"],
 "positions": [[-2.396, 0.68, -0.487], [-2.631, -0.517, 0.048], [-1.799, -1.219, 1.081], [-0.582, -0.452, 1.571], [0.573, -0.46, 0.608], [0.557, -1.19, -0.429], [1.671, -1.088, -1.353], [1.282, -0.123, -2.479], [1.036, 1.226, -1.968], [0.833, 2.278, -1.531], [1.669, 0.28, 0.925], [1.517, 1.419, 1.768], [-1.528, 1.275, -0.235], [-3.07, 1.098, -1.22], [-3.513, -1.06, -0.272], [-1.48, -2.181, 0.68], [-2.438, -1.435, 1.94], [-0.224, -0.882, 2.51], [-0.86, 0.578, 1.797], [2.598, -0.755, -0.887], [1.835, -2.067, -1.799], [2.068, -0.075, -3.233], [0.367, -0.472, -2.956], [1.162, 1.143, 2.759], [2.507, 1.854, 1.849], [0.845, 2.145, 1.311]]}

CN(C=O)Cc1ccc(C#N)cc1

{"atoms": ["C", "N", "C", "O", "C", "C", "C", "C", "C", "C", "N", "C", "C", "H", "H", "H", "H", "H", "H", "H", "H", "H", "H"],
 "positions": [[-1.075, -1.2, -2.19], [-0.786, 0.206, -2.024], [-1.737, 1.156, -2.196], [-1.594, 2.339, -1.954], [0.513, 0.58, -1.496], [0.628, 0.299, -0.019], [-0.18, 1.001, 0.88], [-0.104, 0.744, 2.239], [0.789, -0.222, 2.713], [0.871, -0.492, 4.12], [0.939, -0.712, 5.254], [1.601, -0.924, 1.825], [1.514, -0.659, 0.464], [-0.99, -1.729, -1.24], [-2.088, -1.317, -2.564], [-0.384, -1.65, -2.904], [-2.676, 0.742, -2.592], [1.279, 0.029, -2.041], [0.637, 1.644, -1.689], [-0.862, 1.751, 0.503], [-0.725, 1.286, 2.937], [2.288, -1.668, 2.201], [2.144, -1.203, -0.227]]}